Conformers of CC(=O)C/C=C/C(=O)OCC(F)(F)F (computed, isolated molecules, atoms numbered as in the SMILES, hydrogens last, ±0.4 kJ/mol)

conformer: shape | relative energy (kJ/mol)
1: C1-C2-C4-C5 178°; C2-C4-C5-C6 124°; C5-C6-C7-O8 -5°; C6-C7-O9-C10 -179°; C7-O9-C10-C11 178° | 0.0
2: C1-C2-C4-C5 177°; C2-C4-C5-C6 -126°; C5-C6-C7-O8 -176°; C6-C7-O9-C10 -179°; C7-O9-C10-C11 -175° | 0.9
3: C1-C2-C4-C5 -86°; C2-C4-C5-C6 116°; C5-C6-C7-O8 1°; C6-C7-O9-C10 179°; C7-O9-C10-C11 180° | 1.0
4: C1-C2-C4-C5 -49°; C2-C4-C5-C6 -113°; C5-C6-C7-O8 -1°; C6-C7-O9-C10 180°; C7-O9-C10-C11 178° | 1.2
5: C1-C2-C4-C5 -85°; C2-C4-C5-C6 115°; C5-C6-C7-O8 180°; C6-C7-O9-C10 179°; C7-O9-C10-C11 -179° | 2.4